## Bond dissociation enthalpies (computed, gas phase, 298.15 K, some bonds left out, ±0.5 kcal/mol)

### FC(F)(F)C1CCN(Br)C1

{"bond": "Br-N", "radicals_formed": "FC(F)(F)C1CC[N]C1 + bromine atom ([Br])", "bond_dissociation_enthalpy_kcal_per_mol": 45.4}
{"bond": "C-C", "radicals_formed": "F[C](F)F + BrN1C[CH]CC1", "bond_dissociation_enthalpy_kcal_per_mol": 98.8}
{"bond": "C-H", "radicals_formed": "FC(F)(F)C1[CH]CN(Br)C1 + hydrogen atom ([H])", "bond_dissociation_enthalpy_kcal_per_mol": 99.4}
{"bond": "C-H", "radicals_formed": "FC(F)(F)[C]1CCN(Br)C1 + hydrogen atom ([H])", "bond_dissociation_enthalpy_kcal_per_mol": 99.7}
{"bond": "C-F", "radicals_formed": "fluorine atom ([F]) + F[C](F)C1CCN(Br)C1", "bond_dissociation_enthalpy_kcal_per_mol": 127.6}

### CS(=O)(=O)c1cccc(S)n1

{"bond": "C-S", "radicals_formed": "methyl radical ([CH3]) + O=[S](=O)c1cccc(S)n1", "bond_dissociation_enthalpy_kcal_per_mol": 73.0}
{"bond": "C-S", "radicals_formed": "C[S](=O)=O + Sc1ccc[c]n1", "bond_dissociation_enthalpy_kcal_per_mol": 76.6}
{"bond": "C-S", "radicals_formed": "CS(=O)(=O)c1ccc[c]n1 + sulfanyl radical ([SH])", "bond_dissociation_enthalpy_kcal_per_mol": 85.8}
{"bond": "S-H", "radicals_formed": "CS(=O)(=O)c1cccc([S])n1 + hydrogen atom ([H])", "bond_dissociation_enthalpy_kcal_per_mol": 86.7}
{"bond": "C-H", "radicals_formed": "[CH2]S(=O)(=O)c1cccc(S)n1 + hydrogen atom ([H])", "bond_dissociation_enthalpy_kcal_per_mol": 104.8}
{"bond": "C-H", "radicals_formed": "CS(=O)(=O)c1c[c]cc(S)n1 + hydrogen atom ([H])", "bond_dissociation_enthalpy_kcal_per_mol": 112.7}
{"bond": "C-H", "radicals_formed": "CS(=O)(=O)c1cc[c]c(S)n1 + hydrogen atom ([H])", "bond_dissociation_enthalpy_kcal_per_mol": 114.2}
{"bond": "C-H", "radicals_formed": "CS(=O)(=O)c1[c]ccc(S)n1 + hydrogen atom ([H])", "bond_dissociation_enthalpy_kcal_per_mol": 116.7}

### COC(=O)CNS(=O)(=O)CC(N)=O

{"bond": "C-S", "radicals_formed": "COC(=O)CN[S](=O)=O + [CH2]C(N)=O", "bond_dissociation_enthalpy_kcal_per_mol": 70.7}
{"bond": "N-S", "radicals_formed": "COC(=O)C[NH] + NC(=O)C[S](=O)=O", "bond_dissociation_enthalpy_kcal_per_mol": 75.8}
{"bond": "C-N", "radicals_formed": "[CH2]C(=O)OC + [NH]S(=O)(=O)CC(N)=O", "bond_dissociation_enthalpy_kcal_per_mol": 86.7}
{"bond": "C-H", "radicals_formed": "COC(=O)[CH]NS(=O)(=O)CC(N)=O + hydrogen atom ([H])", "bond_dissociation_enthalpy_kcal_per_mol": 87.2}
{"bond": "C-C", "radicals_formed": "CO[C]=O + [CH2]NS(=O)(=O)CC(N)=O", "bond_dissociation_enthalpy_kcal_per_mol": 88.5}
{"bond": "C-C", "radicals_formed": "[CH2]S(=O)(=O)NCC(=O)OC + N[C]=O", "bond_dissociation_enthalpy_kcal_per_mol": 88.9}
{"bond": "C-H", "radicals_formed": "COC(=O)CNS(=O)(=O)[CH]C(N)=O + hydrogen atom ([H])", "bond_dissociation_enthalpy_kcal_per_mol": 98.6}
{"bond": "C-H", "radicals_formed": "[CH2]OC(=O)CNS(=O)(=O)CC(N)=O + hydrogen atom ([H])", "bond_dissociation_enthalpy_kcal_per_mol": 100.1}
{"bond": "C-N", "radicals_formed": "COC(=O)CNS(=O)(=O)C[C]=O + amino radical ([NH2])", "bond_dissociation_enthalpy_kcal_per_mol": 100.7}
{"bond": "C-O", "radicals_formed": "methoxy radical (C[O]) + NC(=O)CS(=O)(=O)NC[C]=O", "bond_dissociation_enthalpy_kcal_per_mol": 101.2}
{"bond": "N-H", "radicals_formed": "COC(=O)C[N]S(=O)(=O)CC(N)=O + hydrogen atom ([H])", "bond_dissociation_enthalpy_kcal_per_mol": 106.0}
{"bond": "N-H", "radicals_formed": "COC(=O)CNS(=O)(=O)CC([NH])=O + hydrogen atom ([H])", "bond_dissociation_enthalpy_kcal_per_mol": 113.8}